Conformers (computed, isolated molecules, atoms numbered as in the SMILES, hydrogens last, ±0.1 kcal/mol)

N#CC[C@@H]1NC(=O)[C@H]1[SiH3]:

| conformer | shape | relative energy (kcal/mol) |
| --- | --- | --- |
| 1 | C2-C3-C4-N5 -67° | 0.00 |
| 2 | C2-C3-C4-N5 171° | 0.32 |

CO[C@@H]1O[C@@H]1CCl:

| conformer | shape | relative energy (kcal/mol) |
| --- | --- | --- |
| 1 | C1-O2-C3-O4 -80°; O4-C5-C6-Cl7 -168° | 0.00 |
| 2 | C1-O2-C3-O4 -79°; O4-C5-C6-Cl7 82° | 0.45 |
| 3 | C1-O2-C3-O4 170°; O4-C5-C6-Cl7 -163° | 1.31 |
| 4 | C1-O2-C3-O4 173°; O4-C5-C6-Cl7 79° | 2.99 |

CO[C@@H]1O[C@H]1CCl:

| conformer | shape | relative energy (kcal/mol) |
| --- | --- | --- |
| 1 | C1-O2-C3-O4 -80°; O4-C5-C6-Cl7 163° | 0.00 |
| 2 | C1-O2-C3-O4 -79°; O4-C5-C6-Cl7 -80° | 0.42 |
| 3 | C1-O2-C3-O4 -81°; O4-C5-C6-Cl7 52° | 0.71 |
| 4 | C1-O2-C3-O4 162°; O4-C5-C6-Cl7 162° | 1.89 |
| 5 | C1-O2-C3-O4 165°; O4-C5-C6-Cl7 -79° | 2.90 |

CO[C@@H]1CCC=C1O:

| conformer | shape | relative energy (kcal/mol) |
| --- | --- | --- |
| 1 | C1-O2-C3-C4 -73°; C6-C7-O8-H18 -162°; hydrogen bond O8-H···O2 2.25 Å | 0.00 |
| 2 | C1-O2-C3-C4 54°; C6-C7-O8-H18 -172° | 1.28 |
| 3 | C1-O2-C3-C4 -170°; C6-C7-O8-H18 0° | 2.23 |
| 4 | C1-O2-C3-C4 -159°; C6-C7-O8-H18 -2° | 2.30 |
| 5 | C1-O2-C3-C4 64°; C6-C7-O8-H18 1° | 2.78 |

C=C(CO/C=C/CC)P(C)C:

| conformer | shape | relative energy (kcal/mol) |
| --- | --- | --- |
| 1 | C1-C2-C3-O4 123°; C2-C3-O4-C5 176°; C3-O4-C5-C6 1°; C5-C6-C7-C8 117°; C1-C2-P9-C10 154° | 0.00 |
| 2 | C1-C2-C3-O4 -4°; C2-C3-O4-C5 179°; C3-O4-C5-C6 1°; C5-C6-C7-C8 119°; C1-C2-P9-C10 -17° | 0.27 |
| 3 | C1-C2-C3-O4 -7°; C2-C3-O4-C5 179°; C3-O4-C5-C6 -1°; C5-C6-C7-C8 -119°; C1-C2-P9-C10 -145° | 0.32 |
| 4 | C1-C2-C3-O4 -8°; C2-C3-O4-C5 178°; C3-O4-C5-C6 0°; C5-C6-C7-C8 116°; C1-C2-P9-C10 115° | 0.33 |
| 5 | C1-C2-C3-O4 123°; C2-C3-O4-C5 176°; C3-O4-C5-C6 1°; C5-C6-C7-C8 -1°; C1-C2-P9-C10 154° | 0.60 |

NCCC#CCCN:

| conformer | shape | relative energy (kcal/mol) |
| --- | --- | --- |
| 1 | H9-N1-C2-C3 61°; N1-C2-C3-C4 59°; C5-C6-C7-N8 -60°; C6-C7-N8-H19 -61° | 0.00 |
| 2 | H9-N1-C2-C3 -179°; N1-C2-C3-C4 63°; C5-C6-C7-N8 59°; C6-C7-N8-H19 -56° | 0.04 |
| 3 | H9-N1-C2-C3 62°; N1-C2-C3-C4 -63°; C5-C6-C7-N8 59°; C6-C7-N8-H19 60° | 0.10 |
| 4 | H9-N1-C2-C3 56°; N1-C2-C3-C4 -60°; C5-C6-C7-N8 -60°; C6-C7-N8-H19 -61° | 0.12 |
| 5 | H9-N1-C2-C3 61°; N1-C2-C3-C4 -63°; C5-C6-C7-N8 63°; C6-C7-N8-H19 -61° | 0.15 |